## Computed bond strengths (isolated molecules, 298.15 K, ±0.02 eV)

### CCC(N)C(=O)NCO

bond: radicals formed; bond dissociation enthalpy (eV)
- C-C: ethyl radical, [CH2]C + N[CH]C(=O)NCO; 3.275
- C-H: CC[C](N)C(=O)NCO + hydrogen atom, [H]; 3.538
- C-N: CC[CH]C(=O)NCO + amino radical, [NH2]; 3.562
- C-C: CC[CH]N + O=[C]NCO; 3.654
- C-C: methyl radical, [CH3] + [CH2]C(N)C(=O)NCO; 3.903
- C-H: CCC(N)C(=O)N[CH]O + hydrogen atom, [H]; 3.975
- C-O: [CH2]NC(=O)C(N)CC + hydroxyl radical, [OH]; 3.993
- C-N: CCC(N)[C]=O + [NH]CO; 4.284
- C-H: C[CH]C(N)C(=O)NCO + hydrogen atom, [H]; 4.306
- C-N: CCC(N)C([NH])=O + [CH2]O; 4.319
- N-H: CCC([NH])C(=O)NCO + hydrogen atom, [H]; 4.337
- C-H: [CH2]CC(N)C(=O)NCO + hydrogen atom, [H]; 4.369
- O-H: CCC(N)C(=O)NC[O] + hydrogen atom, [H]; 4.652
- N-H: CCC(N)C(=O)[N]CO + hydrogen atom, [H]; 4.843

### CC(CN)[N+](=O)[O-]

- C-N: C[CH]CN + O=[N+][O-]; 2.771
- C-C: C[CH][N+](=O)[O-] + [CH2]N; 3.486
- C-N: [CH2]C(C)[N+](=O)[O-] + amino radical, [NH2]; 3.809
- C-C: methyl radical, [CH3] + NC[CH][N+](=O)[O-]; 3.850
- C-H: CC([CH]N)[N+](=O)[O-] + hydrogen atom, [H]; 3.907
- C-H: C[C](CN)[N+](=O)[O-] + hydrogen atom, [H]; 4.132
- N-H: CC(C[NH])[N+](=O)[O-] + hydrogen atom, [H]; 4.386
- C-H: [CH2]C(CN)[N+](=O)[O-] + hydrogen atom, [H]; 4.459

### C=CC1CNC(CC)C1

- C-C: C=CC1C[CH]NC1 + ethyl radical, [CH2]C; 3.521
- C-H: C=C[C]1CNC(CC)C1 + hydrogen atom, [H]; 3.572
- C-C: [CH2]C1CC(C=C)CN1 + methyl radical, [CH3]; 3.897
- C-H: C=CC1CN[C](CC)C1 + hydrogen atom, [H]; 3.916
- C-H: C=CC1[CH]NC(CC)C1 + hydrogen atom, [H]; 3.937
- N-H: C=CC1C[N]C(CC)C1 + hydrogen atom, [H]; 4.025
- C-H: C=CC1[CH]C(CC)NC1 + hydrogen atom, [H]; 4.257
- C-C: vinyl radical, [CH]=C + CCC1C[CH]CN1; 4.269
- C-H: C=CC1CNC([CH]C)C1 + hydrogen atom, [H]; 4.301
- C-H: [CH2]CC1CC(C=C)CN1 + hydrogen atom, [H]; 4.396
- C-H: C=[C]C1CNC(CC)C1 + hydrogen atom, [H]; 4.682
- C-H: [CH]=CC1CNC(CC)C1 + hydrogen atom, [H]; 4.825